## Computed geometry (gas phase, Å, at the energy minimum)

21
C8H6F2N4O
H 0.18 1.64 -0.39
N -2.18 0.13 1.50
C 3.16 -1.01 -2.01
F -1.12 3.39 1.03
C -2.10 2.46 0.93
F -2.79 2.72 -0.21
O 1.98 1.02 -1.51
H 2.72 -1.66 -2.77
N 1.20 -0.92 -0.60
C 2.08 -0.18 -1.37
H 3.88 -0.35 -2.48
N -2.90 -3.00 2.64
C -0.35 0.85 0.12
C -1.50 1.08 0.85
C -1.66 -1.09 1.39
N -0.57 -1.45 0.72
C -2.35 -2.15 2.09
C 0.08 -0.48 0.08
H -2.78 2.55 1.78
H 3.66 -1.63 -1.27
H 1.35 -1.91 -0.52

Structure: CC(=O)Nc1cc(C(F)F)nc(C#N)n1

28
C10H11N5O2
C -0.36 -0.41 -0.34
C 0.21 -1.42 -1.12
H -0.03 -0.13 -4.07
H 1.09 -3.21 -1.32
C -0.71 2.35 0.85
H -0.43 -0.49 0.73
C -1.48 1.87 -0.34
H 0.96 -4.84 1.81
O 0.17 -2.43 1.60
C -0.63 1.95 2.16
H -1.17 1.16 2.65
C 0.67 -3.06 0.70
C -0.13 -0.21 -3.00
H -1.49 2.57 -2.11
O -1.65 2.94 -1.23
H 1.18 -5.07 0.05
C 1.34 -4.40 0.89
H 2.41 -4.24 1.00
N 0.70 -2.61 -0.61
N 0.29 2.72 2.84
N 0.33 -1.32 -2.45
C 0.75 3.57 1.95
H 1.47 4.35 2.14
H 0.27 3.95 -0.09
N -0.70 0.82 -2.37
N 0.18 3.38 0.73
H -2.46 1.51 0.01
C -0.80 0.70 -1.04

Structure: CC(=O)Nc1cc([C@H](O)c2cnc[nH]2)ncn1

24
C10H9ClN2O2
H 0.43 0.65 2.35
H -1.03 -0.08 -3.90
H -1.24 -1.75 -3.42
C 3.32 -0.61 -0.77
Cl 1.70 -1.24 -3.63
H 4.12 -0.90 -1.43
C 1.92 -0.52 -1.03
C -1.27 -0.72 -3.06
C 1.05 -0.73 -2.11
H -0.77 1.76 3.91
C -1.60 0.81 2.14
H -2.54 1.83 3.74
C -0.79 -0.09 -0.67
H -2.29 -0.50 -2.74
C -1.66 1.21 3.59
C 0.05 0.12 0.42
H -1.84 0.07 -0.54
N -0.33 0.54 1.69
C 1.41 -0.11 0.19
N 3.61 -0.30 0.46
C -0.30 -0.51 -1.93
O -2.58 0.71 1.44
H -1.76 0.32 4.21
O 2.40 0.03 1.09

Structure: CC(=O)Nc1cc(C)c(Cl)c2cnoc12